## Electron affinities of radicals, calculated (gas phase, 298.15 K, machine-learned potential, ±2 kJ/mol)

| radical | anion | electron affinity (kJ/mol) |
| --- | --- | --- |
| [O]C(=CC(=O)CCCO)C1CO1 | O=C(C=C([O-])C1CO1)CCCO | 335 |
| [O]CCCC(=O)C=C(O)C1CO1 | O=C(C=C(O)C1CO1)CCC[O-] | 227 |
| [O]C(=CC(=O)CCCl)CCO | O=C(C=C([O-])CCO)CCCl | 336 |
| [O]C(=CC(=O)CBr)CCl | O=C(C=C([O-])CCl)CBr | 335 |
| O=C([CH]Br)C=C(O)CCl | O=C(C=C(O)CCl)[CH-]Br | 265 |
| [O]C(=CC(=O)C[N+](=O)[O-])CO | O=C(C=C([O-])CO)C[N+](=O)[O-] | 363 |
| [O]C(=CC(=O)Cc1ccc(Cl)cc1)CO | O=C(C=C([O-])CO)Cc1ccc(Cl)cc1 | 337 |
| O=C([CH]c1ccc(Cl)cc1)C=C(O)CO | O=C(C=C(O)CO)[CH-]c1ccc(Cl)cc1 | 266 |
| [O]C(=CC(=O)Cc1cccs1)Cc1ccccc1 | O=C(C=C([O-])Cc1ccccc1)Cc1cccs1 | 298 |
| O=C([CH]c1cccs1)C=C(O)Cc1ccccc1 | O=C(C=C(O)Cc1ccccc1)[CH-]c1cccs1 | 222 |
| [O]C(F)=CC(=O)CC(F)F | O=C(C=C([O-])F)CC(F)F | 353 |
| [O]C(F)=CC(=O)Cc1ccc(C(F)(F)F)cc1 | O=C(C=C([O-])F)Cc1ccc(C(F)(F)F)cc1 | 355 |